A relaxed molecule, calculated positions (pm). Atoms in the order of the SMILES, hydrogens last

| atom | x (pm) | y (pm) | z (pm) |
| --- | --- | --- | --- |
| Cl1 | -164.5 | -8.9 | -275.4 |
| C2 | -143.4 | -62.5 | -106.4 |
| C3 | 3.6 | -65.3 | -68.8 |
| C4 | 65.1 | 73.6 | -52.2 |
| C5 | 45.3 | 100.3 | 96.8 |
| C6 | 68.1 | -38.2 | 154.3 |
| O7 | 11.3 | -128.4 | 59.2 |
| H8 | -198.7 | 6.4 | -43.1 |
| H9 | -186.0 | -161.9 | -98.1 |
| H10 | 57.8 | -125.8 | -141.8 |
| H11 | 18.0 | 146.9 | -117.2 |
| H12 | 171.5 | 70.3 | -75.9 |
| H13 | -56.5 | 133.6 | 117.2 |
| H14 | 114.3 | 174.4 | 136.6 |
| H15 | 19.2 | -55.5 | 249.9 |
| H16 | 175.0 | -58.9 | 164.9 |

Bonds of each atom but hydrogen, with their lengths:
Cl1: C2 178.5
C2: Cl1 178.5, C3 151.8, H8 108.7, H9 108.5
C3: C2 151.8, C4 152.8, O7 142.9, H10 109.2
C4: C3 152.8, C5 152.7, H11 108.7, H12 109.1
C5: C4 152.7, C6 151.7, H13 109.0, H14 108.8
C6: C5 151.7, O7 142.9, H15 108.8, H16 109.4
O7: C3 142.9, C6 142.9

SMILES: ClC[C@H]1CCCO1